# Calculated bonds broken and formed (gas phase, 298.15 K, bond dissociation enthalpies in kJ/mol, ±3 kJ/mol)

CS(=O)(=O)N1CCC(C(=O)O)CC1=O + C (methane) → CS(C)(=O)=O (dimethyl sulfone) + O=C1CC(C(=O)O)CCN1
Broken: S-N in CS(=O)(=O)N1CCC(C(=O)O)CC1=O 316.9, C-H in C (methane) 438.0
Formed: S-C in CS(C)(=O)=O (dimethyl sulfone) 302.3, N-H in O=C1CC(C(=O)O)CCN1 451.7
ΔH = 754.9 - 754.0 = 0.9 kJ/mol